**Geometry and vibrations (computed, isolated molecules, Å, at the energy minimum)**

C=C(C#N)/C=C/F, C5H4FN

Frequencies (harmonic, cm-1): 124, 146, 200, 243, 327, 422, 456, 625, 646, 731, 802, 857, 930, 943, 1002, 1170, 1265, 1335, 1350, 1445, 1642, 1712, 2282, 3169, 3204, 3218, 3271
Zero-point energy: 47.9 kcal/mol
Entropy at 298.15 K (vibrations below 60 cm^-1 counted as 60): 343.5 J/(mol K)
Rotational constants (GHz): 4.504, 1.719, 1.244

11
C5H4FN
C -0.538 0.656 -1.366
C -0.559 0.951 1.461
C 0.823 -1.303 -1.094
H 1.352 -2.017 -0.480
C 0.160 -0.283 -0.526
F -0.586 1.115 2.785
C 0.104 -0.065 0.914
H 0.841 -1.430 -2.165
H 0.628 -0.764 1.549
N -1.114 1.432 -2.003
H -1.113 1.708 0.925

c1n[nH]c2c1COCO2, C5H6N2O2

Frequencies (harmonic, cm-1): 124, 225, 313, 376, 404, 461, 478, 592, 668, 692, 732, 790, 871, 955, 961, 991, 1039, 1093, 1122, 1153, 1236, 1246, 1264, 1326, 1330, 1351, 1409, 1441, 1460, 1510, 1522, 1592, 1661, 3015, 3018, 3118, 3178, 3251, 3693
Zero-point energy: 73.8 kcal/mol
Entropy at 298.15 K (vibrations below 60 cm^-1 counted as 60): 339.1 J/(mol K)
Rotational constants (GHz): 3.742, 1.608, 1.161

15
C5H6N2O2
H 1.603 1.164 1.057
C -1.100 1.451 0.741
N -0.904 -1.827 -0.568
H 1.801 1.459 -0.678
H -1.773 -2.314 -0.674
C 1.200 -1.535 -0.608
H -0.802 1.137 1.747
C 0.640 -0.300 -0.214
C -0.708 -0.548 -0.207
C 1.118 1.083 0.080
H -1.870 2.212 0.765
N 0.270 -2.457 -0.826
H 2.236 -1.793 -0.749
O -1.694 0.312 0.095
O -0.019 1.957 0.038

C=C/C=C(/Oc1ccccc1)C(=O)C(=O)OC, C13H12O4

Frequencies (harmonic, cm-1): 32, 38, 40, 57, 77, 107, 130, 149, 157, 185, 202, 227, 260, 314, 326, 332, 352, 418, 428, 461, 506, 546, 611, 616, 656, 682, 706, 722, 774, 820, 830, 843, 845, 916, 922, 941, 951, 984, 998, 1002, 1017, 1031, 1043, 1095, 1100, 1168, 1174, 1184, 1189, 1221, 1230, 1266, 1315, 1320, 1325, 1352, 1370, 1458, 1478, 1491, 1497, 1503, 1527, 1626, 1639, 1649, 1674, 1747, 1791, 3065, 3149, 3150, 3162, 3185, 3186, 3192, 3201, 3210, 3215, 3217, 3249
Zero-point energy: 139.8 kcal/mol
Entropy at 298.15 K (vibrations below 60 cm^-1 counted as 60): 542.7 J/(mol K)
Rotational constants (GHz): 0.734, 0.358, 0.290

29
C13H12O4
C 1.032 -0.649 2.575
H -2.626 1.209 -1.979
H 2.343 -1.475 4.749
C 1.326 -0.076 -1.147
C 0.354 -0.248 1.484
O 0.661 0.974 0.934
C 1.462 0.030 -2.529
C -1.810 -0.087 0.125
C 0.771 -1.823 3.379
H 0.351 3.199 -2.956
H 1.835 0.006 2.898
O -1.023 -2.142 1.018
C 0.823 1.006 -0.435
C 1.113 1.203 -3.185
O -2.317 0.884 0.621
H 1.610 -0.984 -0.633
H -3.107 -0.311 -2.789
H -3.965 0.244 -1.321
H 1.324 -2.986 5.053
O -2.070 -0.574 -1.081
H 1.223 1.279 -4.257
H -0.040 -2.473 3.087
C -0.803 -0.961 0.881
C -3.010 0.201 -1.839
C 0.472 2.189 -1.076
H 0.077 3.005 -0.488
H 1.849 -0.810 -3.088
C 0.624 2.283 -2.452
C 1.520 -2.111 4.453

CO[C@](O)(C[Si](C)(C)C)[C@@H]1CO1, C8H18O3Si

Frequencies (harmonic, cm-1): 12, 75, 85, 115, 123, 156, 158, 170, 192, 196, 201, 214, 219, 224, 244, 284, 339, 359, 380, 471, 522, 588, 613, 628, 676, 678, 701, 704, 709, 764, 787, 812, 854, 863, 870, 886, 914, 965, 1065, 1070, 1092, 1113, 1124, 1170, 1180, 1186, 1226, 1251, 1281, 1286, 1288, 1296, 1311, 1379, 1450, 1458, 1460, 1461, 1462, 1469, 1472, 1477, 1480, 1507, 1525, 1525, 3025, 3027, 3028, 3030, 3037, 3075, 3104, 3105, 3109, 3110, 3111, 3120, 3123, 3124, 3145, 3146, 3233, 3762
Zero-point energy: 159.0 kcal/mol
Entropy at 298.15 K (vibrations below 60 cm^-1 counted as 60): 521.4 J/(mol K)
Rotational constants (GHz): 1.131, 0.586, 0.510

30
C8H18O3Si
H 2.661 -0.099 -0.117
H -2.177 -1.008 2.763
H -2.770 0.730 -0.382
H 0.655 -3.326 0.677
C -1.177 -1.214 2.404
H -0.875 2.763 -2.694
C -0.997 -1.654 1.026
Si -0.367 1.133 -0.899
H 0.316 1.585 -3.242
C 0.952 2.172 -0.082
O 1.221 -0.895 1.160
H -0.358 -0.709 2.895
O 0.743 -2.776 -0.111
C 0.307 -1.490 0.264
H 1.889 2.148 -0.641
H 1.153 1.828 0.932
H 2.906 -1.798 0.350
H -0.638 -1.198 -1.614
C -1.977 1.358 0.026
H -1.869 -1.774 0.393
H 0.626 3.212 -0.032
C -0.600 1.707 -2.662
H 1.042 -0.759 -1.596
H 3.156 -0.497 1.536
C 0.119 -0.687 -1.013
H -1.389 1.143 -3.163
H -2.305 2.397 -0.056
O -0.929 -2.594 2.099
C 2.557 -0.825 0.692
H -1.874 1.126 1.086